Conformers (computed, gas phase, atoms numbered as in the SMILES, hydrogens last, ±0.1 kcal/mol)

C(=C/c1conn1)/c1ccc2c(c1)CCCC2:

conformer  shape                               ΔE (kcal/mol)
1          C1-C2-C3-C4 10°; C2-C1-C8-C9 -109°  0.00
2          C1-C2-C3-C4 2°; C2-C1-C8-C9 80°     0.02
3          C1-C2-C3-C4 2°; C2-C1-C8-C9 84°     0.05
4          C1-C2-C3-C4 7°; C2-C1-C8-C9 69°     0.05
5          C1-C2-C3-C4 11°; C2-C1-C8-C9 55°    0.09

CC[C@@H]1SC[C@@](F)(NC(=O)c2nsc(O)n2)C[C@@H](OC(F)(F)F)S1:

conformer  shape                                                                                             ΔE (kcal/mol)
1          C1-C2-C3-S4 -170°; C5-C6-N8-C9 62°; C6-N8-C9-O10 -2°; N8-C9-C11-N12 -3°; S13-C14-O15-H34 -180°    0.00
2          C1-C2-C3-S4 -60°; C5-C6-N8-C9 62°; C6-N8-C9-O10 -2°; N8-C9-C11-N12 -1°; S13-C14-O15-H34 -180°     0.69
3          C1-C2-C3-S4 -169°; C5-C6-N8-C9 177°; C6-N8-C9-O10 -12°; N8-C9-C11-N12 -6°; S13-C14-O15-H34 -180°  0.72
4          C1-C2-C3-S4 -161°; C5-C6-N8-C9 -55°; C6-N8-C9-O10 8°; N8-C9-C11-N12 2°; S13-C14-O15-H34 180°      2.26
5          C1-C2-C3-S4 -69°; C5-C6-N8-C9 -178°; C6-N8-C9-O10 -11°; N8-C9-C11-N12 -5°; S13-C14-O15-H34 -180°  4.08

CC[C@@H]1SC[C@@](F)(NC(=O)c2nsc(O)n2)C[C@H](OC(F)(F)F)S1:

conformer  shape                                                                                            ΔE (kcal/mol)
1          C1-C2-C3-S4 -163°; C5-C6-N8-C9 178°; C6-N8-C9-O10 -6°; N8-C9-C11-N12 6°; S13-C14-O15-H34 180°    0.00
2          C1-C2-C3-S4 -65°; C5-C6-N8-C9 110°; C6-N8-C9-O10 4°; N8-C9-C11-N12 2°; S13-C14-O15-H34 180°      2.31
3          C1-C2-C3-S4 -164°; C5-C6-N8-C9 178°; C6-N8-C9-O10 -7°; N8-C9-C11-N12 -4°; S13-C14-O15-H34 -180°  2.89
4          C1-C2-C3-S4 -172°; C5-C6-N8-C9 53°; C6-N8-C9-O10 -4°; N8-C9-C11-N12 177°; S13-C14-O15-H34 180°   3.10
5          C1-C2-C3-S4 -173°; C5-C6-N8-C9 -179°; C6-N8-C9-O10 -8°; N8-C9-C11-N12 -5°; S13-C14-O15-H34 180°  3.52

CC[C@@H]1SC[C@](F)(NC(=O)c2nsc(O)n2)C[C@@H](OC(F)(F)F)S1:

conformer  shape                                                                                                                                ΔE (kcal/mol)
1          C1-C2-C3-S4 -165°; C5-C6-N8-C9 46°; C6-N8-C9-O10 -13°; N8-C9-C11-N12 -5°; S13-C14-O15-H34 -180°                                      0.00
2          C1-C2-C3-S4 72°; C5-C6-N8-C9 44°; C6-N8-C9-O10 -11°; N8-C9-C11-N12 -5°; S13-C14-O15-H34 -179°                                        0.14
3          C1-C2-C3-S4 -164°; C5-C6-N8-C9 -167°; C6-N8-C9-O10 13°; N8-C9-C11-N12 -176°; S13-C14-O15-H34 -180°; hydrogen bond N8-H···N16 2.17 Å  0.70
4          C1-C2-C3-S4 69°; C5-C6-N8-C9 -175°; C6-N8-C9-O10 -7°; N8-C9-C11-N12 -4°; S13-C14-O15-H34 180°                                        1.84
5          C1-C2-C3-S4 -70°; C5-C6-N8-C9 -176°; C6-N8-C9-O10 10°; N8-C9-C11-N12 4°; S13-C14-O15-H34 180°                                        1.86

CNc1nc(OC)ncc1NN:

conformer  shape                                                                         ΔE (kcal/mol)
1          C1-N2-C3-N4 -9°; N4-C5-O6-C7 179°; C9-C10-N11-N12 -9°; C10-N11-N12-H22 81°    0.00
2          C1-N2-C3-N4 8°; N4-C5-O6-C7 1°; C9-C10-N11-N12 -124°; C10-N11-N12-H22 -166°   0.26
3          C1-N2-C3-N4 10°; N4-C5-O6-C7 -179°; C9-C10-N11-N12 4°; C10-N11-N12-H22 -154°  0.86
4          C1-N2-C3-N4 10°; N4-C5-O6-C7 1°; C9-C10-N11-N12 8°; C10-N11-N12-H22 37°       1.30
5          C1-N2-C3-N4 7°; N4-C5-O6-C7 1°; C9-C10-N11-N12 -127°; C10-N11-N12-H22 61°     2.73

CC[C@@H]1C=C(OC)C1:

conformer  shape                                ΔE (kcal/mol)
1          C1-C2-C3-C4 173°; C4-C5-O6-C7 0°     0.00
2          C1-C2-C3-C4 -70°; C4-C5-O6-C7 0°     0.01
3          C1-C2-C3-C4 46°; C4-C5-O6-C7 -1°     1.02
4          C1-C2-C3-C4 173°; C4-C5-O6-C7 -180°  3.06
5          C1-C2-C3-C4 -70°; C4-C5-O6-C7 179°   3.07